## Geometry, calculated (gas phase, Å, at the energy minimum)

### C[S@@](=O)[C@@H]1C(=O)OC[C@H]1c1ccco1, C9H10O4S

Rotational constants (GHz): 1.179, 0.420, 0.387

24
C9H10O4S
H -0.95 0.37 2.91
H 2.08 0.85 -2.98
C 0.21 -1.59 1.08
H 2.71 -0.69 -3.62
O 1.45 -0.89 1.30
H 0.31 0.94 -1.05
H -3.60 2.55 0.28
C 2.37 -0.17 -2.73
C -2.47 1.79 2.05
O -2.26 1.00 -0.02
C -1.42 0.29 0.78
C 1.70 -0.03 0.30
H -2.80 2.38 2.89
C -2.89 1.91 0.77
S 0.93 -1.07 -2.16
C -1.51 0.73 2.06
O 1.40 -2.39 -1.66
O 2.69 0.63 0.23
C 0.54 -0.06 -0.70
H -0.28 -1.71 2.04
H -1.21 -1.35 -0.55
C -0.59 -0.73 0.10
H 0.45 -2.56 0.65
H 3.14 -0.18 -1.96

### C[S@@](=O)[C@H]1C(=O)OC[C@@H]1c1ccco1, C9H10O4S

Rotational constants (GHz): 0.950, 0.506, 0.392

24
C9H10O4S
H -2.59 0.69 -0.38
O -1.69 2.18 -1.49
O -1.06 -0.72 1.35
S 1.95 1.60 -0.60
C -0.22 -2.24 -0.06
H 2.00 -0.53 0.51
C -1.02 -1.92 1.99
C 0.16 1.48 -0.23
C -0.56 2.64 -0.91
C -0.56 -0.94 0.09
C 2.49 0.43 0.66
H 0.03 1.58 0.85
H 2.26 0.83 1.65
H 0.06 -0.04 -1.70
H -1.38 -1.92 3.00
C -1.88 0.79 -1.20
H -0.38 -3.92 1.43
C -0.50 0.24 -0.81
H -2.28 0.32 -2.09
H 0.20 -2.68 -0.95
O -0.21 3.78 -0.95
H 3.56 0.33 0.54
C -0.52 -2.89 1.18
O 2.13 0.92 -1.90

### O=C(Nc1ccccc1)N[C@@H]1CC[C@@H]2S[C@H]3CCCC[C@@H]3[C@H]21, C18H24N2OS

Rotational constants (GHz): 0.415, 0.148, 0.130

46
C18H24N2OS
C -1.91 -1.07 -0.09
H 3.08 4.86 -0.31
H -4.06 -1.27 -0.24
H 3.26 0.11 0.35
C 1.15 5.40 -1.08
C -0.71 -1.99 0.01
C 2.01 4.69 -0.25
H -0.90 5.74 -1.61
C 2.99 -2.02 -0.08
H 1.54 6.11 -1.79
H 1.51 -3.11 1.01
N 0.97 0.83 1.10
O -0.68 0.60 2.65
H -3.29 -2.42 0.83
H -0.73 -2.32 -2.11
H 0.85 -0.90 -0.96
H -3.20 -2.44 -2.21
H -1.79 4.08 -0.01
C -3.19 -1.91 -0.13
C -0.70 -2.93 -1.20
C 1.33 -0.57 1.09
H -1.28 2.84 2.09
H -1.83 -0.46 -1.00
H 1.05 -0.96 2.07
H 2.19 3.26 1.35
H 3.19 -1.73 -1.11
C -0.72 4.26 -0.07
C -3.17 -2.95 -1.25
C -0.22 5.19 -0.97
H 1.30 1.40 0.33
H -1.94 -0.39 0.77
H -0.82 -2.60 0.92
H 3.79 -2.69 0.24
H -4.06 -3.57 -1.19
C 1.61 -2.64 0.02
C 0.70 -1.42 -0.00
C -0.06 1.29 1.85
S 0.93 -3.79 -1.21
H -1.91 -4.44 -0.29
C 1.52 3.78 0.67
C 2.85 -0.77 0.83
N -0.38 2.63 1.69
C -1.92 -3.84 -1.20
C 0.14 3.54 0.76
H 3.39 -0.89 1.77
H -1.90 -4.52 -2.05

### O=C(Nc1ccccc1)N[C@@H]1CC[C@@H]2S[C@H]3CCCC[C@H]3[C@@H]21, C18H24N2OS

Rotational constants (GHz): 0.431, 0.182, 0.175

46
C18H24N2OS
C -5.09 -1.63 1.05
H 1.52 -0.56 2.58
H -4.18 1.20 -0.58
H 4.51 0.32 -2.90
C 0.96 0.16 1.99
C -0.28 -1.80 1.20
C -3.85 -2.24 1.14
C -2.85 -0.38 -0.03
H -0.22 1.25 3.47
C 0.58 1.42 2.76
C 1.12 -0.30 -2.77
H -0.83 2.29 1.35
H 2.80 0.98 1.34
C -4.09 0.24 -0.09
H 3.69 -1.16 -2.45
H 0.31 3.46 1.98
H 4.23 0.22 -0.44
H -1.08 0.07 1.41
H 3.33 1.56 -1.12
H -1.99 0.09 -0.49
C 2.11 -0.06 -0.40
H -3.74 -3.20 1.64
H 0.08 -0.56 -0.93
S 0.32 1.81 -1.12
H -1.50 -3.29 0.71
H 1.88 2.88 0.33
H 2.53 -0.08 -4.37
H -6.19 0.10 0.38
C 0.21 2.42 1.65
H 1.45 1.78 3.31
C -5.22 -0.38 0.44
C -2.72 -1.62 0.61
H -5.96 -2.12 1.46
H 2.24 -1.12 -0.16
N -0.25 -0.49 1.53
H 2.30 1.38 -3.41
C 1.84 0.75 0.86
H 1.18 -1.39 -2.81
C 1.15 2.08 0.48
O 0.68 -2.55 1.32
C 3.38 0.47 -1.07
C 2.39 0.29 -3.36
C 3.58 -0.07 -2.48
C 0.88 0.08 -1.31
N -1.47 -2.28 0.68
H 0.25 -0.02 -3.37

### C=CCC(=O)c1ccc[nH]1, C8H9NO

Rotational constants (GHz): 2.400, 0.930, 0.726

19
C8H9NO
H 2.75 2.45 -0.10
H 4.08 0.09 -0.18
C 2.32 1.47 -0.21
C -2.21 -0.59 0.79
O -0.06 -2.36 -0.68
N 2.13 -0.73 -0.40
H -2.27 -1.55 1.27
H -2.26 -1.22 -1.25
C -1.66 -0.58 -0.61
H 0.12 1.84 -0.35
C 3.02 0.28 -0.25
H 2.32 -1.72 -0.46
C -2.61 0.50 1.43
C 0.95 1.15 -0.34
C 0.86 -0.23 -0.46
C -0.26 -1.15 -0.60
H -1.67 0.43 -1.01
H -2.57 1.48 0.97
H -3.00 0.45 2.44

### c1cnc2cscc2c1, C7H5NS

Rotational constants (GHz): 3.745, 1.198, 0.908

14
C7H5NS
H 1.91 -0.56 1.48
C 1.62 0.04 -1.31
C -1.47 -0.08 1.38
C -0.70 0.51 -2.06
H -2.33 -0.09 2.05
C 0.71 -0.04 -0.27
H -0.09 -0.59 2.97
S 0.84 0.44 -2.76
C -0.18 -0.36 1.92
N -1.72 0.21 0.13
C 0.92 -0.35 1.10
H 2.69 -0.11 -1.28
C -0.63 0.23 -0.71
H -1.57 0.75 -2.64